Computed enthalpies of homolysis (gas phase, 298.15 K, some bonds left out, machine-learned potential, ±0.02 eV)

NCCS(=O)(=O)NCC(=O)O:

bond	radicals formed	enthalpy of homolysis (eV)
N-S	NCC[S](=O)=O + [NH]CC(=O)O	3.344
C-S	[CH2]CN + O=C(O)CN[S](=O)=O	3.422
C-N	[NH]S(=O)(=O)CCN + [CH2]C(=O)O	3.775
C-N	amino radical ([NH2]) + [CH2]CS(=O)(=O)NCC(=O)O	3.830
C-C	[CH2]N + [CH2]S(=O)(=O)NCC(=O)O	3.841
C-C	[CH2]NS(=O)(=O)CCN + O=[C]O	3.848
C-H	NCCS(=O)(=O)N[CH]C(=O)O + hydrogen atom ([H])	3.873
C-H	N[CH]CS(=O)(=O)NCC(=O)O + hydrogen atom ([H])	3.937
C-H	NC[CH]S(=O)(=O)NCC(=O)O + hydrogen atom ([H])	4.395
N-H	[NH]CCS(=O)(=O)NCC(=O)O + hydrogen atom ([H])	4.425
N-H	NCCS(=O)(=O)[N]CC(=O)O + hydrogen atom ([H])	4.682
C-O	NCCS(=O)(=O)NC[C]=O + hydroxyl radical ([OH])	4.771

C=CCc1ccncc1:

bond	radicals formed	enthalpy of homolysis (eV)
C-H	C=C[CH]c1ccncc1 + hydrogen atom ([H])	3.411
C-C	allyl radical ([CH2]C=C) + [c]1ccncc1	3.815
C-C	vinyl radical ([CH]=C) + [CH2]c1ccncc1	3.867
C-H	C=CCc1c[c]ncc1 + hydrogen atom ([H])	4.648
C-H	C=[C]Cc1ccncc1 + hydrogen atom ([H])	4.682
C-H	[CH]=CCc1ccncc1 + hydrogen atom ([H])	4.830
C-H	C=CCc1[c]cncc1 + hydrogen atom ([H])	4.912

CC#Cc1cc(S(C)(=O)=O)no1:

bond	radicals formed	enthalpy of homolysis (eV)
C-S	CC#Cc1cc([S](=O)=O)no1 + methyl radical ([CH3])	3.240
C-S	CC#Cc1c[c]no1 + C[S](=O)=O	3.536
C-H	[CH2]C#Cc1cc(S(C)(=O)=O)no1 + hydrogen atom ([H])	3.868
C-H	[CH2]S(=O)(=O)c1cc(C#CC)on1 + hydrogen atom ([H])	4.561
C-H	CC#Cc1[c]c(S(C)(=O)=O)no1 + hydrogen atom ([H])	5.368
C-C	methyl radical ([CH3]) + [C]#Cc1cc(S(C)(=O)=O)no1	5.522
C-C	[C]#CC + CS(=O)(=O)c1c[c]on1	6.343

CN(CCO)C(=O)CCO:

bond	radicals formed	enthalpy of homolysis (eV)
C-C	[CH2]N(C)C(=O)CCO + [CH2]O	3.489
C-C	[CH2]C(=O)N(C)CCO + [CH2]O	3.755
C-N	methyl radical ([CH3]) + O=C(CCO)[N]CCO	3.897
C-C	CN([C]=O)CCO + [CH2]CO	3.912
C-N	C[N]CCO + O=[C]CCO	4.005
C-H	CN(C[CH]O)C(=O)CCO + hydrogen atom ([H])	4.006
C-N	C[N]C(=O)CCO + [CH2]CO	4.015
C-H	[CH2]N(CCO)C(=O)CCO + hydrogen atom ([H])	4.042
C-H	CN([CH]CO)C(=O)CCO + hydrogen atom ([H])	4.098
C-H	CN(CCO)C(=O)C[CH]O + hydrogen atom ([H])	4.138
C-O	[CH2]CN(C)C(=O)CCO + hydroxyl radical ([OH])	4.184
C-H	CN(CCO)C(=O)[CH]CO + hydrogen atom ([H])	4.186
C-O	[CH2]CC(=O)N(C)CCO + hydroxyl radical ([OH])	4.227
O-H	CN(CC[O])C(=O)CCO + hydrogen atom ([H])	4.578
O-H	CN(CCO)C(=O)CC[O] + hydrogen atom ([H])	4.703